Relaxed molecules, calculated positions (Å). Atoms in the order of the SMILES, hydrogens last

## COc1ccc(SC)[nH]1

atom x y z
C1 1.302 -1.873 -2.446
O2 0.720 -1.923 -1.154
C3 0.630 -0.720 -0.557
C4 0.996 0.551 -0.936
C5 0.640 1.405 0.149
C6 0.074 0.636 1.135
S7 -0.539 1.062 2.701
C8 -2.299 1.292 2.340
N9 0.074 -0.675 0.680
H10 0.707 -1.243 -3.109
H11 2.320 -1.484 -2.394
H12 1.313 -2.892 -2.816
H13 1.459 0.836 -1.863
H14 0.782 2.470 0.206
H15 -2.771 1.597 3.271
H16 -2.428 2.071 1.595
H17 -2.750 0.365 1.994
H18 -0.230 -1.473 1.206

## C/N=C\COC

N2=C3 Z: C1 and C4 on the same side

atom x y z
C1 2.041 1.175 -0.969
N2 0.734 1.432 -1.552
C3 -0.268 0.831 -1.059
C4 -0.278 -0.151 0.083
O5 -1.617 -0.509 0.317
C6 -1.729 -1.434 1.373
H7 2.790 1.222 -1.755
H8 2.269 1.966 -0.252
H9 2.130 0.212 -0.460
H10 -1.248 1.033 -1.486
H11 0.166 0.298 0.981
H12 0.319 -1.038 -0.167
H13 -1.178 -2.353 1.150
H14 -2.783 -1.668 1.488
H15 -1.347 -1.014 2.308